**Molecules in contact (computed, isolated molecules, best geometry found, against the relaxed molecules far apart, ±0.4 kJ/mol)**

pair: energy gained on contact (kJ/mol)
- CO[SiH2]CC#N with trimethylamine (CN(C)C): 20.7